# Electron affinities of radicals, computed (gas phase, 298.15 K, from a machine-learned potential, ±2 kJ/mol)

radical	anion	electron affinity (kJ/mol)
CC([O])=Cc1cccs1	CC([O-])=Cc1cccs1	189
CC([O])=Cc1ccc(C)cc1	CC([O-])=Cc1ccc(C)cc1	192
CC([O])=C[Si](C)(C)C	CC([O-])=C[Si](C)(C)C	213
CC([O])=Cc1ccc([N+](=O)[O-])cc1	CC([O-])=Cc1ccc([N+](=O)[O-])cc1	273